Calculated tautomeric equilibria (isolated molecules, 298.15 K, machine-learned potential, ±0.02 eV):

tautomer A: tautomer B | ΔH (A to B) (eV) | ΔG (A to B) (eV)
- CC(C)C1C(=CO)N=C1O: CC(C)C1C(=O)NC1C=O | -1.007 | -1.029
- CC(C)C1=C(O)NC1=CO: CC(C)C1C(=O)NC1C=O | -1.723 | -1.721
- CC(C)C1=C(O)NC1C=O: CC(C)C1C(=O)NC1C=O | -1.309 | -1.311
- CC(C)C1C(=O)NC1=CO: CC(C)C1C(=O)NC1C=O | -0.390 | -0.362
- Cc1n[nH]sc1=NCc1noc(SCCO)n1: Cc1nnsc1NCc1noc(SCCO)n1 | -0.461 | -0.409
- N#Cc1cc(C(F)(F)F)n[nH]1: N#Cc1cc(C(F)(F)F)[nH]n1 | 0.018 | 0.017
- Cc1ccc(CC=CO)cc1: Cc1ccc(CCC=O)cc1 | -0.370 | -0.388
- CC(O)=CC=CC=O: CC(=O)C=CCC=O | -0.110 | -0.132
- C=C(O)C=CC=CO: CC(=O)C=CCC=O | -0.562 | -0.602
- CC(=O)CC=CC=O: CC(=O)C=CCC=O | 0.070 | 0.081
- C=C(O)C=CCC=O: CC(=O)C=CCC=O | -0.452 | -0.465
- OC(C=CC(O)Oc1ccccc1)=C1CC1: O=C(C=CC(O)Oc1ccccc1)C1CC1 | -0.859 | -0.855